**Geometry (calculated, gas phase, Å, at the energy minimum)**

**O=CCNc1cccc(CO)c1, C9H11NO2**

23
O=CCNc1cccc(CO)c1 C9H11NO2
C 0.136 -1.112 2.293
H 0.132 3.473 -1.258
H 1.061 -1.751 -2.846
H 0.558 2.681 1.032
O 0.141 -2.018 -2.795
H -0.877 -1.391 1.963
O 0.323 -0.201 4.494
C -0.058 -0.296 -0.467
H -0.584 -0.359 -3.819
C 0.254 0.606 0.551
H 0.800 -1.906 1.932
C -0.652 -0.841 -2.840
C 0.075 2.416 -1.040
H -0.078 -2.154 4.231
H 0.495 0.884 2.560
N 0.539 0.182 1.838
C -0.228 1.510 -2.057
H -1.678 -1.185 -2.712
H -0.404 1.859 -3.066
H -0.099 -1.358 -0.272
C 0.314 1.975 0.249
C 0.130 -1.165 3.794
C -0.299 0.154 -1.766

Rotational constants (GHz): 1.641, 0.492, 0.387

**N[C@@H]1C=C(B(O)O)C1, C4H8BNO2**

16
N[C@@H]1C=C(B(O)O)C1 C4H8BNO2
O 0.279 -2.233 -2.088
C -0.386 1.128 0.045
H 1.532 1.051 2.047
H 0.417 1.842 -0.132
H 0.386 -2.728 -1.276
H -1.333 1.568 -0.270
B 0.008 -0.909 -1.875
H -1.332 0.502 1.959
H 0.362 1.865 2.838
C -0.102 -0.283 -0.457
C -0.020 -0.789 0.793
C -0.347 0.509 1.490
O -0.174 -0.107 -2.957
H 0.185 -1.777 1.189
N 0.618 0.957 2.472
H -0.092 -0.597 -3.779

Rotational constants (GHz): 5.073, 1.088, 0.941

**C=Cc1cccc(/C=C\CC(=O)OC)c1, C13H14O2**

29
C=Cc1cccc(/C=C\CC(=O)OC)c1 C13H14O2
H -0.720 2.025 -5.039
O -1.072 1.592 -1.411
C 1.100 -1.310 0.624
C -0.492 1.226 2.947
H 0.818 -1.578 -2.824
H 2.280 -2.019 -1.053
C 0.700 -0.902 3.358
H -1.290 -0.862 -0.699
C 1.385 -2.029 2.916
H 2.122 -3.108 1.215
H -0.009 2.648 -3.523
C 0.484 -1.336 -1.823
C 1.328 -1.562 -0.807
H -1.567 -1.374 -2.377
C -0.839 2.104 -3.965
C -0.917 -0.800 -1.717
H 1.758 -2.748 3.631
H 0.541 -0.746 4.417
O -0.862 0.756 -3.481
H -1.768 2.609 -3.717
H 0.109 0.573 0.373
H -0.512 1.330 4.026
H -1.139 2.097 1.119
C -0.971 0.644 -2.150
C 1.590 -2.231 1.560
H -1.604 2.984 2.670
C 0.438 -0.172 1.083
C -1.107 2.148 2.200
C 0.220 0.041 2.448

Rotational constants (GHz): 0.985, 0.371, 0.279

**CN(C)CC(=O)[SiH3], C4H11NOSi**

18
CN(C)CC(=O)[SiH3] C4H11NOSi
C 0.705 -1.773 0.766
C -0.596 1.649 0.340
Si 0.894 2.049 -0.819
H -1.249 -0.224 -1.456
C -0.818 -1.083 -0.944
H 0.742 1.360 -2.113
H 1.434 -1.422 1.494
N 0.111 -0.638 0.082
H -1.639 -1.680 -0.524
H 0.873 3.507 -1.041
C -0.541 0.280 0.996
H 1.218 -2.403 0.041
H -0.288 -1.686 -1.680
H 0.080 0.393 1.889
H -1.544 -0.037 1.314
H 2.162 1.663 -0.172
O -1.502 2.432 0.539
H -0.043 -2.387 1.287

Rotational constants (GHz): 3.036, 1.438, 1.230

**C#Cc1n[nH]c(Cl)c1NCN(CBr)c1ccn(CC)n1, C12H14BrClN6**

34
C#Cc1n[nH]c(Cl)c1NCN(CBr)c1ccn(CC)n1 C12H14BrClN6
H -4.619 2.499 -2.978
H 3.997 -1.188 -1.041
C 1.733 1.155 1.607
C 3.639 -1.436 -0.043
C -4.252 1.775 -2.292
C 2.792 0.272 1.594
N 0.037 1.637 -0.187
C 2.910 -2.768 -0.048
N 2.788 -0.353 0.402
H 2.048 -2.725 -0.710
H 3.575 -3.558 -0.393
C -0.512 1.143 -1.446
N -0.963 -0.233 -1.452
H -0.172 -0.844 -1.298
N 1.770 0.058 -0.385
H -1.341 1.793 -1.712
C -3.863 0.941 -1.512
H 4.495 -1.459 0.629
C -2.017 -0.537 -0.589
Br -1.750 1.718 2.131
H 0.266 1.223 -2.203
C -2.031 -1.416 0.467
H -1.408 3.070 0.042
H -3.614 -1.934 1.773
H 2.562 -3.018 0.954
H -0.008 3.199 1.161
Cl -0.780 -2.376 1.101
H 3.536 0.048 2.338
N -4.096 -0.560 0.355
C -3.342 -0.029 -0.614
C 1.139 0.981 0.341
H 1.427 1.797 2.412
C -0.662 2.532 0.612
N -3.281 -1.408 0.986

Rotational constants (GHz): 0.369, 0.210, 0.186

**COC(=O)N(OC=O)c1ccccc1C, C10H11NO4**

26
COC(=O)N(OC=O)c1ccccc1C C10H11NO4
H 2.834 0.441 1.574
H -0.417 3.639 -1.982
C 1.941 0.580 0.969
H 1.564 1.590 1.126
C -1.046 -2.351 2.023
H 0.179 -1.720 -3.443
O -0.936 1.633 -2.107
C 0.010 -2.081 2.887
C 0.963 -1.130 2.545
H -1.791 -3.089 2.282
O -0.585 -0.841 -1.840
C -0.672 1.294 -0.841
C 0.898 -0.430 1.340
H 1.789 -0.932 3.215
H -1.488 3.138 -3.320
O -0.712 2.036 0.109
O 1.604 -0.649 -2.452
H -1.960 -1.842 0.142
C 0.507 -1.072 -2.626
H 0.096 -2.615 3.822
N -0.279 -0.020 -0.743
C -1.262 3.019 -2.267
C -0.181 -0.707 0.499
C -1.146 -1.655 0.828
H -2.122 3.278 -1.656
H 2.208 0.486 -0.083

Rotational constants (GHz): 0.974, 0.448, 0.410